Bond dissociation enthalpies, calculated (gas phase, 298.15 K, ±0.03 eV)

CC=C(c1ncnc(C(O)c2ncncn2)n1)N(C)C1CCNC1

bond: radicals formed | bond dissociation enthalpy (eV)
- C-N: CC=C([N]C1CCNC1)c1ncnc(C(O)c2ncncn2)n1 + methyl radical ([CH3]) | 2.930
- C-N: CC=C([N]C)c1ncnc(C(O)c2ncncn2)n1 + [CH]1CCNC1 | 3.035
- C-H: CC=C(c1ncnc([C](O)c2ncncn2)n1)N(C)C1CCNC1 + hydrogen atom ([H]) | 3.430
- C-H: [CH2]C=C(c1ncnc(C(O)c2ncncn2)n1)N(C)C1CCNC1 + hydrogen atom ([H]) | 3.495
- C-C: CC=C(c1n[c]ncn1)N(C)C1CCNC1 + O[CH]c1ncncn1 | 3.536
- C-C: CC=C(c1ncnc([CH]O)n1)N(C)C1CCNC1 + [c]1ncncn1 | 3.567
- C-O: CC=C(c1ncnc([CH]c2ncncn2)n1)N(C)C1CCNC1 + hydroxyl radical ([OH]) | 3.676
- C-H: CC=C(c1ncnc(C(O)c2ncncn2)n1)N(C)[C]1CCNC1 + hydrogen atom ([H]) | 3.877
- C-H: CC=C(c1ncnc(C(O)c2ncncn2)n1)N(C)C1C[CH]NC1 + hydrogen atom ([H]) | 3.933
- N-H: CC=C(c1ncnc(C(O)c2ncncn2)n1)N(C)C1CC[N]C1 + hydrogen atom ([H]) | 3.944
- C-H: CC=C(c1ncnc(C(O)c2ncncn2)n1)N(C)C1[CH]NCC1 + hydrogen atom ([H]) | 3.952
- C-H: [CH2]N(C(=CC)c1ncnc(C(O)c2ncncn2)n1)C1CCNC1 + hydrogen atom ([H]) | 4.038
- C-N: CC=[C]c1ncnc(C(O)c2ncncn2)n1 + C[N]C1CCNC1 | 4.119
- C-H: CC=C(c1ncnc(C(O)c2ncncn2)n1)N(C)C1[CH]CNC1 + hydrogen atom ([H]) | 4.236
- C-C: methyl radical ([CH3]) + [CH]=C(c1ncnc(C(O)c2ncncn2)n1)N(C)C1CCNC1 | 4.513
- C-H: CC=C(c1n[c]nc(C(O)c2ncncn2)n1)N(C)C1CCNC1 + hydrogen atom ([H]) | 4.664
- C-H: CC=C(c1ncnc(C(O)c2n[c]ncn2)n1)N(C)C1CCNC1 + hydrogen atom ([H]) | 4.711
- C-C: CC=[C]N(C)C1CCNC1 + OC(c1n[c]ncn1)c1ncncn1 | 4.780
- C-H: C[C]=C(c1ncnc(C(O)c2ncncn2)n1)N(C)C1CCNC1 + hydrogen atom ([H]) | 4.827
- O-H: CC=C(c1ncnc(C([O])c2ncncn2)n1)N(C)C1CCNC1 + hydrogen atom ([H]) | 4.836

N#CCC=CC(=O)COc1ccccc1

- C-O: [CH2]C(=O)C=CCC#N + phenoxy radical ([O]c1ccccc1) | 2.542
- C-H: N#C[CH]C=CC(=O)COc1ccccc1 + hydrogen atom ([H]) | 3.452
- C-C: N#CCC=C[C]=O + [CH2]Oc1ccccc1 | 3.500
- C-H: N#CCC=CC(=O)[CH]Oc1ccccc1 + hydrogen atom ([H]) | 3.757
- C-C: [CH2]C#N + [CH]=CC(=O)COc1ccccc1 | 4.095
- C-C: [CH]=CCC#N + O=[C]COc1ccccc1 | 4.260
- C-C: [C]#N + [CH2]C=CC(=O)COc1ccccc1 | 4.402
- C-O: N#CCC=CC(=O)C[O] + phenyl radical ([c]1ccccc1) | 4.417
- C-H: N#CCC=[C]C(=O)COc1ccccc1 + hydrogen atom ([H]) | 4.675
- C-H: N#CC[C]=CC(=O)COc1ccccc1 + hydrogen atom ([H]) | 4.799
- C-H: N#CCC=CC(=O)COc1[c]cccc1 + hydrogen atom ([H]) | 4.882
- C-H: N#CCC=CC(=O)COc1c[c]ccc1 + hydrogen atom ([H]) | 4.884
- C-H: N#CCC=CC(=O)COc1cc[c]cc1 + hydrogen atom ([H]) | 4.932